Computed reaction thermochemistry (isolated molecules, 298.15 K, ±0.02 to 0.05 eV)

reaction	heat of reaction (eV)	ΔG (eV)
Sc1ccc(C2CC2Cl)[nH]1 + Cl ⇌ Sc1ccc(C2CC2)[nH]1 + ClCl	1.228	1.208
Sc1cc(Cl)c(C2CC2)[nH]1 + Cl ⇌ Sc1ccc(C2CC2)[nH]1 + ClCl	1.200	1.181
[SiH3]c1[nH]c(Cc2ccccc2)cc1Cl + Cl ⇌ [SiH3]c1ccc(Cc2ccccc2)[nH]1 + ClCl	1.239	1.203
O=[N+]([O-])c1cccc(Cc2ccc([SiH3])[nH]2)c1 + O ⇌ [SiH3]c1ccc(Cc2ccccc2)[nH]1 + O[N+](=O)[O-]	1.320	1.245
O=[N+]([O-])c1ccc([SiH3])[nH]1 + O ⇌ [SiH3]c1ccc[nH]1 + O[N+](=O)[O-]	1.323	1.262
[SiH3]c1cc(Cl)c[nH]1 + Cl ⇌ [SiH3]c1ccc[nH]1 + ClCl	1.175	1.159
O=[N+]([O-])c1c[nH]c(-c2ccncc2)c1 + O ⇌ c1c[nH]c(-c2ccncc2)c1 + O[N+](=O)[O-]	1.292	1.230
Clc1c[nH]c(-c2ccncc2)c1 + Cl ⇌ c1c[nH]c(-c2ccncc2)c1 + ClCl	1.161	1.142
CCCc1ccc[nH]1 ⇌ c1c[nH]c(C2CC2)c1 + [H][H]	1.559	1.222
O=[N+]([O-])c1cc[nH]c1C1CC1 + O ⇌ c1c[nH]c(C2CC2)c1 + O[N+](=O)[O-]	1.368	1.298
O=[N+]([O-])c1c[nH]c(C2CCC2)c1 + O ⇌ c1c[nH]c(C2CCC2)c1 + O[N+](=O)[O-]	1.377	1.313
ClC1CC(c2ccc[nH]2)C1 + Cl ⇌ c1c[nH]c(C2CCC2)c1 + ClCl	1.398	1.375
O=[N+]([O-])c1cc(C2CC2)[nH]c1C1CC1 + O ⇌ c1cc(C2CC2)[nH]c1C1CC1 + O[N+](=O)[O-]	1.398	1.329
CC(C)c1ccc(C2CC2)[nH]1 ⇌ c1cc(C2CC2)[nH]c1C1CC1 + [H][H]	1.596	1.253
Clc1ccc[nH]1 + Cl ⇌ c1cc[nH]c1 + ClCl	1.174	1.177
Clc1cc[nH]c1 + Cl ⇌ c1cc[nH]c1 + ClCl	1.179	1.181
Clc1cc(-c2ccccc2)[nH]c1C1CCC1 + Cl ⇌ c1ccc(-c2ccc(C3CCC3)[nH]2)cc1 + ClCl	1.200	1.167
O=[N+]([O-])c1ccccc1-c1ccc(C2CCC2)[nH]1 + O ⇌ c1ccc(-c2ccc(C3CCC3)[nH]2)cc1 + O[N+](=O)[O-]	1.200	1.110
Clc1c[nH]c(-c2ccccc2)c1 + Cl ⇌ c1ccc(-c2ccc[nH]2)cc1 + ClCl	1.183	1.162
O=[N+]([O-])c1ccc(-c2ccc[nH]2)cc1 + O ⇌ c1ccc(-c2ccc[nH]2)cc1 + O[N+](=O)[O-]	1.342	1.284
O=[N+]([O-])c1cc(-c2cccs2)[nH]c1Cc1ccccc1 + O ⇌ c1ccc(Cc2ccc(-c3cccs3)[nH]2)cc1 + O[N+](=O)[O-]	1.416	1.340
Cc1ccc(-c2cccs2)[nH]1 + Cc1ccccc1 ⇌ c1ccc(Cc2ccc(-c3cccs3)[nH]2)cc1 + C	-0.149	0.012
CCCc1ccc(Cc2ccccc2)[nH]1 ⇌ c1ccc(Cc2ccc(C3CC3)[nH]2)cc1 + [H][H]	1.568	1.224
O=[N+]([O-])c1ccccc1Cc1ccc(C2CC2)[nH]1 + O ⇌ c1ccc(Cc2ccc(C3CC3)[nH]2)cc1 + O[N+](=O)[O-]	1.302	1.209